# Calculated reaction enthalpies from bond strengths (isolated molecules, 298.15 K, bond dissociation enthalpies in kJ/mol, machine-learned potential, ±2 kJ/mol)

OCc1cnc(Cl)cn1 + hydrogen bromide (Br) → OCc1ncc(Cl)nc1Br + hydrogen ([H][H])
Broken: C-H in OCc1cnc(Cl)cn1 451.8, Br-H in hydrogen bromide (Br) 364.7
Formed: C-Br in OCc1ncc(Cl)nc1Br 324.6, H-H in hydrogen ([H][H]) 435.4
ΔH = 816.5 - 760.0 = 56.5 kJ/mol